## Isomers, calculated (gas phase, 298.15 K)

### C17H20O (±0.03 eV)

| isomer | enthalpy above the lowest of these (eV) |
| --- | --- |
| CC(C)c1cccc(OCCc2ccccc2)c1 | 0.012 |
| CC(C)(C)c1cccc(OCc2ccccc2)c1 | 0.000 |

### C13H13F3O2 (±0.012 eV)

| isomer | enthalpy above the lowest of these (eV) |
| --- | --- |
| Cc1ccc([C@H]2CC[C@@H](OC(F)(F)F)C2=O)cc1 | 0.020 |
| Cc1ccc([C@H]2CC[C@H](OC(F)(F)F)C2=O)cc1 | 0.000 |

### C4H7N3O4 (±0.009 eV)

| isomer | enthalpy above the lowest of these (eV) |
| --- | --- |
| CC(=O)N/C(C[N+](=O)[O-])=N/O | 0.241 |
| CC(=O)N/C(C[N+](=O)[O-])=N\O | 0.000 |

### C9H16O2 (±0.009 eV)

| isomer | enthalpy above the lowest of these (eV) |
| --- | --- |
| C1COC[C@H]2OCCC[C@H]2C1 | 0.010 |
| C1COC[C@H]2OCCC[C@@H]2C1 | 0.000 |

### C14H17NO (±0.03 eV)

| isomer | enthalpy above the lowest of these (eV) |
| --- | --- |
| C#CCC(=O)Nc1cccc(C(C)(C)C)c1 | 0.085 |
| C#Cc1cccc(NC(=O)CC(C)(C)C)c1 | 0.000 |

### C12H20F3N3O5 (±0.014 eV)

| isomer | enthalpy above the lowest of these (eV) |
| --- | --- |
| OC[C@]12CC[C@H]1OC[C@@H](NO)[C@@H]1O[C@H](C(F)(F)F)N[C@H](NO)[C@H]12 | 0.078 |
| OC[C@]12CC[C@H]1OC[C@H](NO)[C@H]1O[C@@H](C(F)(F)F)N[C@@H](NO)[C@H]12 | 0.074 |
| OC[C@]12CC[C@H]1OC[C@H](NO)[C@@H]1O[C@@H](C(F)(F)F)N[C@H](NO)[C@@H]12 | 0.040 |
| OC[C@]12CC[C@H]1OC[C@@H](NO)[C@H]1O[C@@H](C(F)(F)F)N[C@H](NO)[C@@H]12 | 0.000 |